Conformers (calculated, gas phase, atoms numbered as in the SMILES, hydrogens last, ±0.4 kJ/mol):

**CC(=O)O[C@H]1CC[C@@H]([SiH3])C1**

{"conformer": "1", "shape": "C1-C2-O4-C5 177°; C2-O4-C5-C6 170°", "relative_energy_kj_per_mol": 0.0}
{"conformer": "2", "shape": "C1-C2-O4-C5 -179°; C2-O4-C5-C6 170°", "relative_energy_kj_per_mol": 0.3}
{"conformer": "3", "shape": "C1-C2-O4-C5 -178°; C2-O4-C5-C6 81°", "relative_energy_kj_per_mol": 1.1}
{"conformer": "4", "shape": "C1-C2-O4-C5 179°; C2-O4-C5-C6 166°", "relative_energy_kj_per_mol": 3.4}
{"conformer": "5", "shape": "C1-C2-O4-C5 -179°; C2-O4-C5-C6 78°", "relative_energy_kj_per_mol": 3.6}

**NC(=O)[C@@]12CCC[C@H]1CCC2**

{"conformer": "1", "shape": "H12-N1-C2-O3 176°; N1-C2-C4-C5 71°", "relative_energy_kj_per_mol": 0.0}
{"conformer": "2", "shape": "H12-N1-C2-O3 -6°; N1-C2-C4-C5 -18°", "relative_energy_kj_per_mol": 0.6}
{"conformer": "3", "shape": "H12-N1-C2-O3 -179°; N1-C2-C4-C5 -112°", "relative_energy_kj_per_mol": 8.4}

**NC(=O)[C@@]12CCC[C@@H]1CCC2**

{"conformer": "1", "shape": "H12-N1-C2-O3 -173°; N1-C2-C4-C5 88°", "relative_energy_kj_per_mol": 0.0}
{"conformer": "2", "shape": "H12-N1-C2-O3 167°; N1-C2-C4-C5 -57°", "relative_energy_kj_per_mol": 1.9}
{"conformer": "3", "shape": "H12-N1-C2-O3 9°; N1-C2-C4-C5 -62°", "relative_energy_kj_per_mol": 5.6}
{"conformer": "4", "shape": "H12-N1-C2-O3 -9°; N1-C2-C4-C5 55°", "relative_energy_kj_per_mol": 8.2}

**N[C@H](NC(=O)N[C@H]1CCCN1)c1cc[nH]n1**

{"conformer": "1", "shape": "H17-N1-C2-N3 58°; N1-C2-N3-C4 64°; C2-N3-C4-O5 -1°; N3-C4-N6-C7 -32°; C4-N6-C7-C8 -49°; hydrogen bond N3-H···N11 2.09 Å", "relative_energy_kj_per_mol": 0.0}
{"conformer": "2", "shape": "H17-N1-C2-N3 -61°; N1-C2-N3-C4 73°; C2-N3-C4-O5 -8°; N3-C4-N6-C7 15°; C4-N6-C7-C8 158°", "relative_energy_kj_per_mol": 11.4}
{"conformer": "3", "shape": "H17-N1-C2-N3 74°; N1-C2-N3-C4 153°; C2-N3-C4-O5 -19°; N3-C4-N6-C7 -42°; C4-N6-C7-C8 -46°; hydrogen bond N3-H···N11 2.05 Å", "relative_energy_kj_per_mol": 13.0}
{"conformer": "4", "shape": "H17-N1-C2-N3 56°; N1-C2-N3-C4 -66°; C2-N3-C4-O5 24°; N3-C4-N6-C7 174°; C4-N6-C7-C8 84°; hydrogen bond N1-H···O5 2.20 Å", "relative_energy_kj_per_mol": 15.3}
{"conformer": "5", "shape": "H17-N1-C2-N3 -101°; N1-C2-N3-C4 146°; C2-N3-C4-O5 13°; N3-C4-N6-C7 -172°; C4-N6-C7-C8 71°; hydrogen bond N1-H···N16 2.17 Å", "relative_energy_kj_per_mol": 17.3}

**N[C@H](NC(=O)N[C@@H]1CCCN1)c1cc[nH]n1**

{"conformer": "1", "shape": "H17-N1-C2-N3 -68°; N1-C2-N3-C4 65°; C2-N3-C4-O5 11°; N3-C4-N6-C7 -169°; C4-N6-C7-C8 -83°", "relative_energy_kj_per_mol": 0.0}
{"conformer": "2", "shape": "H17-N1-C2-N3 -42°; N1-C2-N3-C4 158°; C2-N3-C4-O5 -17°; N3-C4-N6-C7 177°; C4-N6-C7-C8 -73°", "relative_energy_kj_per_mol": 3.9}
{"conformer": "3", "shape": "H17-N1-C2-N3 -81°; N1-C2-N3-C4 72°; C2-N3-C4-O5 15°; N3-C4-N6-C7 1°; C4-N6-C7-C8 -73°", "relative_energy_kj_per_mol": 6.2}
{"conformer": "4", "shape": "H17-N1-C2-N3 175°; N1-C2-N3-C4 158°; C2-N3-C4-O5 -17°; N3-C4-N6-C7 171°; C4-N6-C7-C8 -70°", "relative_energy_kj_per_mol": 12.1}

**CC(=O)[C@H]1C[C@]1(N)/C(=N/O)[C@@H](O)c1cccc2ncncc12**

{"conformer": "1", "shape": "C1-C2-C4-C5 147°; C5-C6-N7-H29 52°; C5-C6-C8-N9 21°; C8-N9-O10-H31 -179°; C6-C8-C11-O12 -67°; hydrogen bond N7-H···O3 2.00 Å; hydrogen bond O12-H···N7 1.91 Å", "relative_energy_kj_per_mol": 0.0}
{"conformer": "2", "shape": "C1-C2-C4-C5 163°; C5-C6-N7-H29 39°; C5-C6-C8-N9 41°; C8-N9-O10-H31 -178°; C6-C8-C11-O12 -11°; hydrogen bond N7-H···O3 2.07 Å; hydrogen bond O12-H···N7 1.93 Å", "relative_energy_kj_per_mol": 12.0}
{"conformer": "3", "shape": "C1-C2-C4-C5 159°; C5-C6-N7-H29 39°; C5-C6-C8-N9 20°; C8-N9-O10-H31 -180°; C6-C8-C11-O12 -67°; hydrogen bond N7-H···O3 2.14 Å", "relative_energy_kj_per_mol": 16.8}
{"conformer": "4", "shape": "C1-C2-C4-C5 156°; C5-C6-N7-H29 -75°; C5-C6-C8-N9 32°; C8-N9-O10-H31 180°; C6-C8-C11-O12 -5°; hydrogen bond N7-H···O3 2.04 Å; hydrogen bond O12-H···N7 1.89 Å", "relative_energy_kj_per_mol": 18.5}
{"conformer": "5", "shape": "C1-C2-C4-C5 160°; C5-C6-N7-H29 28°; C5-C6-C8-N9 -102°; C8-N9-O10-H31 -179°; C6-C8-C11-O12 76°; hydrogen bond N7-H···O3 2.24 Å; hydrogen bond O12-H···N7 2.01 Å", "relative_energy_kj_per_mol": 28.2}